**Isomers, calculated (gas phase, 298.15 K)**

C16H24ClN3O2S (±1 kcal/mol)

isomer: relative enthalpy (kcal/mol)
COc1nn([C@@H](CSC)[C@@H](C(C)C)N(C)c2ccoc2)cc1Cl: 0.0
C#C[C@@]12CC[C@@H](C(=O)OC)C[C@]13SCC[C@@H]3[C@H](Cl)CN[C@H]2NN: 0.0

C7H11NO2 (±0.5 kcal/mol)

CC[C@@H]1C(=O)N[C@H]1[C@H]1CO1: 9.9
CC(=O)CCC(=N)[C@@H]1CO1: 9.9
CC(=O)N/C=C(/C)[C@@H]1CO1: 1.4
C=CC/N=C/COC(C)=O: 0.0

C14H17NO2 (±0.3 kcal/mol)

CC(=O)N[C@@H]1CCC=C[C@H]1Oc1ccccc1: 0.2
CC(=O)N[C@@H]1CCC=C[C@@H]1Oc1ccccc1: 0.0

C12H25N (±0.6 kcal/mol)

CC[C@@]1(C(C)(C)C)CCCNCC1: 7.8
CC(C)(C)C1(C(C)(C)C)CCCN1: 7.1
CC(C)[C@@H]1C[C@H](C)C[C@H](N(C)C)C1: 0.0

C5H9F3O2S (±0.2 kcal/mol)

C[S@@](=O)C[C@@H](CO)C(F)(F)F: 0.5
C[S@@](=O)C[C@H](CO)C(F)(F)F: 0.0

C6H11F3N4O2S (±0.3 kcal/mol)

N[C@@]12N[C@@H](C(F)(F)F)N[C@@]1(S)O[C@H](CO)N2: 26.3
N[C@@]12N[C@@H](C(F)(F)F)N[C@@]1(S)O[C@@H](CO)N2: 25.3
N[C@@]12N[C@@H](C(F)(F)F)N[C@]1(S)O[C@@H](CO)N2: 0.2
N[C@@]12N[C@@H](C(F)(F)F)N[C@]1(S)O[C@H](CO)N2: 0.0

C12H20O (±0.2 kcal/mol)

C1CC[C@@]23COCCC[C@H]2C[C@@H]3C1: 29.1
C1CC[C@]23COCCC[C@H]2C[C@H]3C1: 9.0
C1CC[C@@]23COCCC[C@H]2C[C@H]3C1: 2.0
C1CC[C@@]23COCCC[C@@H]2C[C@H]3C1: 0.0

C10H21N5O3S2Si (±0.3 kcal/mol)

C[Si](C)(CS(N)(=O)=O)[C@@H](C[C@@H]1CCSO1)Cn1cnnn1: 0.4
C[Si](C)(CS(N)(=O)=O)[C@@H](C[C@H]1CCSO1)Cn1cnnn1: 0.0